# Computed conformers (isolated molecules, atoms numbered as in the SMILES, hydrogens last, ±0.004 eV)

## O=C(N[C@]12CSCN[C@H]1CCN2)C1CC1

conformer: shape | relative energy (eV)
- 1: O1-C2-N3-C4 3°; C2-N3-C4-C5 68°; O1-C2-C13-C14 -33°; hydrogen bond N8-H···O1 2.27 Å | 0.000
- 2: O1-C2-N3-C4 -9°; C2-N3-C4-C5 -68°; O1-C2-C13-C14 35°; hydrogen bond N12-H···O1 2.16 Å | 0.068
- 3: O1-C2-N3-C4 6°; C2-N3-C4-C5 -172°; O1-C2-C13-C14 33°; N3 on C4 axial; N12 on C4 equatorial; C10 on C9 axial; hydrogen bond N12-H···O1 2.12 Å | 0.091
- 4: O1-C2-N3-C4 6°; C2-N3-C4-C5 63°; O1-C2-C13-C14 -143°; N3 on C4 equatorial; N12 on C4 axial; C10 on C9 equatorial | 0.212

## O=C(N[C@]12CSCN[C@@H]1CCN2)C1CC1

- 1: O1-C2-N3-C4 -12°; C2-N3-C4-C5 -72°; O1-C2-C13-C14 -32°; N3 on C4 axial; N12 on C4 equatorial; C10 on C9 equatorial; hydrogen bond N12-H···O1 2.14 Å | 0.000
- 2: O1-C2-N3-C4 -14°; C2-N3-C4-C5 -67°; O1-C2-C13-C14 -156°; N3 on C4 axial; N12 on C4 equatorial; C10 on C9 equatorial; hydrogen bond N12-H···O1 2.22 Å | 0.044
- 3: O1-C2-N3-C4 -10°; C2-N3-C4-C5 -67°; O1-C2-C13-C14 124°; N3 on C4 axial; N12 on C4 equatorial; C10 on C9 equatorial; hydrogen bond N12-H···O1 2.26 Å | 0.125

## C#COCC[C@](Cl)([C@H](C)CNN)n1nnc([C@H](N)O)n1

- 1: C2-O3-C4-C5 -173°; O3-C4-C5-C6 82°; C4-C5-C6-Cl7 63°; C5-C6-C8-C9 -61°; C6-C8-C10-N11 -157° | 0.000
- 2: C2-O3-C4-C5 179°; O3-C4-C5-C6 177°; C4-C5-C6-Cl7 -63°; C5-C6-C8-C9 -168°; C6-C8-C10-N11 -162° | 0.023
- 3: C2-O3-C4-C5 -72°; O3-C4-C5-C6 -73°; C4-C5-C6-Cl7 -50°; C5-C6-C8-C9 50°; C6-C8-C10-N11 66° | 0.029
- 4: C2-O3-C4-C5 -73°; O3-C4-C5-C6 170°; C4-C5-C6-Cl7 178°; C5-C6-C8-C9 176°; C6-C8-C10-N11 -173°; hydrogen bond O19-H···N15 2.19 Å | 0.051
- 5: C2-O3-C4-C5 154°; O3-C4-C5-C6 -61°; C4-C5-C6-Cl7 -158°; C5-C6-C8-C9 178°; C6-C8-C10-N11 -77° | 0.068

## C#COCC[C@](Cl)([C@@H](C)CNN)n1nnc([C@H](N)O)n1

- 1: C2-O3-C4-C5 64°; O3-C4-C5-C6 73°; C4-C5-C6-Cl7 -69°; C5-C6-C8-C9 61°; C6-C8-C10-N11 74° | 0.000
- 2: C2-O3-C4-C5 179°; O3-C4-C5-C6 178°; C4-C5-C6-Cl7 -64°; C5-C6-C8-C9 55°; C6-C8-C10-N11 153° | 0.029
- 3: C2-O3-C4-C5 69°; O3-C4-C5-C6 170°; C4-C5-C6-Cl7 61°; C5-C6-C8-C9 -177°; C6-C8-C10-N11 77° | 0.110
- 4: C2-O3-C4-C5 -175°; O3-C4-C5-C6 87°; C4-C5-C6-Cl7 67°; C5-C6-C8-C9 174°; C6-C8-C10-N11 174° | 0.121
- 5: C2-O3-C4-C5 176°; O3-C4-C5-C6 -83°; C4-C5-C6-Cl7 -69°; C5-C6-C8-C9 50°; C6-C8-C10-N11 55°; hydrogen bond N18-H···N15 2.24 Å | 0.142

## CS(=O)(=O)c1c[nH]c(CCC[C@H]2CC[C@H](N)C2)c1

- 1: C1-S2-C5-C6 -103°; N7-C8-C9-C10 -63°; C8-C9-C10-C11 -55°; C9-C10-C11-C12 -57°; C10-C11-C12-C13 -178° | 0.000
- 2: C1-S2-C5-C6 99°; N7-C8-C9-C10 91°; C8-C9-C10-C11 -58°; C9-C10-C11-C12 -60°; C10-C11-C12-C13 -180° | 0.002
- 3: C1-S2-C5-C6 -104°; N7-C8-C9-C10 -67°; C8-C9-C10-C11 -63°; C9-C10-C11-C12 180°; C10-C11-C12-C13 65° | 0.009
- 4: C1-S2-C5-C6 -100°; N7-C8-C9-C10 -66°; C8-C9-C10-C11 -178°; C9-C10-C11-C12 -179°; C10-C11-C12-C13 67° | 0.028
- 5: C1-S2-C5-C6 -101°; N7-C8-C9-C10 -62°; C8-C9-C10-C11 -53°; C9-C10-C11-C12 -59°; C10-C11-C12-C13 178° | 0.039

## CS(=O)(=O)c1c[nH]c(CCC[C@H]2CC[C@@H](N)C2)c1

- 1: C1-S2-C5-C6 -102°; N7-C8-C9-C10 -94°; C8-C9-C10-C11 58°; C9-C10-C11-C12 64°; C10-C11-C12-C13 61° | 0.000
- 2: C1-S2-C5-C6 102°; N7-C8-C9-C10 63°; C8-C9-C10-C11 61°; C9-C10-C11-C12 -178°; C10-C11-C12-C13 177° | 0.011
- 3: C1-S2-C5-C6 101°; N7-C8-C9-C10 -63°; C8-C9-C10-C11 -55°; C9-C10-C11-C12 -60°; C10-C11-C12-C13 -179° | 0.012
- 4: C1-S2-C5-C6 -102°; N7-C8-C9-C10 -60°; C8-C9-C10-C11 -60°; C9-C10-C11-C12 -179°; C10-C11-C12-C13 65° | 0.022
- 5: C1-S2-C5-C6 102°; N7-C8-C9-C10 -64°; C8-C9-C10-C11 -178°; C9-C10-C11-C12 -178°; C10-C11-C12-C13 178° | 0.031